## Isomers (calculated, gas phase, 298.15 K)

### C6H15O3PS (±0.2 kcal/mol)

| isomer | enthalpy above the lowest of these (kcal/mol) |
| --- | --- |
| CO[C@@](O)(C[S@@](C)=O)P(C)C | 0.0 |
| CO[C@@](O)(C[S@](C)=O)P(C)C | 2.4 |

### C9H14O (±0.5 kcal/mol)

| isomer | enthalpy above the lowest of these (kcal/mol) |
| --- | --- |
| C=C/C=C(\C=O)C(C)(C)C | 0.0 |
| CC[C@H]1C=C[C@@H](OC)C=C1 | 5.7 |
| O[C@@H](/C=C/C1CC1)C1CC1 | 30.2 |
| OCCC=C=CC1CCC1 | 33.3 |

### C4H3F3N4O3S (±0.7 kcal/mol)

| isomer | enthalpy above the lowest of these (kcal/mol) |
| --- | --- |
| NS(=O)(=O)c1nc(C=O)n(C(F)(F)F)n1 | 0.0 |
| NS(=O)(=O)c1nncnc1OC(F)(F)F | 4.8 |
| NS(=O)(=O)c1nnncc1OC(F)(F)F | 27.1 |
| O=[N+]([O-])c1nsc(N(O)CC(F)(F)F)n1 | 70.5 |